# Calculated bond dissociation enthalpy by substituent (isolated molecules, 298.15 K, from a machine-learned potential, ±0.6 kcal/mol)

substituent: molecule; product; bond dissociation enthalpy (kcal/mol)
- 4-methoxyphenyl: COc1ccc(CSSCc2cccs2)cc1; COc1ccc(CS[S])cc1 + [CH2]c1cccs1; 47.2
- isopropyl: CC(C)CSSCc1cccs1; CC(C)CS[S] + [CH2]c1cccs1; 45.5
- trimethylsilyl: C[Si](C)(C)CSSCc1cccs1; C[Si](C)(C)CS[S] + [CH2]c1cccs1; 46.3
- formyl: O=CCSSCc1cccs1; O=CCS[S] + [CH2]c1cccs1; 47.4
- 4-nitrophenyl: O=[N+]([O-])c1ccc(CSSCc2cccs2)cc1; O=[N+]([O-])c1ccc(CS[S])cc1 + [CH2]c1cccs1; 47.8
- dimethylamino: CN(C)CSSCc1cccs1; CN(C)CS[S] + [CH2]c1cccs1; 46.3
- hydroxymethyl: OCCSSCc1cccs1; OCCS[S] + [CH2]c1cccs1; 46.4
- H: CSSCc1cccs1; CS[S] + [CH2]c1cccs1; 45.7
- phenoxy: c1ccc(OCSSCc2cccs2)cc1; [S]SCOc1ccccc1 + [CH2]c1cccs1; 49.2